Distorted molecules: calculated forces (kcal/mol/Å, ±0.2) and positions (Å); atoms in the order of the SMILES, hydrogens last

# Cc1ccc(N(C(=O)O)C2CCC2)cc1

Energy above the relaxed shape: 25.2 kcal/mol

30
forces, positions
C -29.0 27.8 16.2 4.143 -1.610 0.834
C 147.1 -238.1 -186.1 2.620 -1.144 0.751
C -21.1 43.5 35.0 1.913 -1.907 -0.303
C 18.6 -17.8 -9.9 0.581 -1.568 -0.496
C 2.3 16.5 19.9 -0.007 -0.585 0.293
N -0.4 0.7 -0.9 -1.366 -0.208 0.097
C 0.1 0.2 -0.1 -2.407 -1.040 0.365
O 0.0 0.0 0.0 -3.569 -0.698 0.386
O 0.9 0.2 -0.2 -2.017 -2.314 0.603
C -0.1 -0.5 0.0 -1.702 1.201 -0.078
C 0.1 0.3 0.2 -0.635 2.102 -0.721
C 0.0 -0.5 0.0 -1.784 2.839 -1.446
C -0.3 0.2 -0.6 -2.658 1.585 -1.222
C -32.5 4.4 -7.4 0.755 0.062 1.260
C -80.3 155.6 127.1 2.093 -0.272 1.433
H -3.5 1.0 -0.4 4.765 -1.049 0.136
H -10.1 1.1 -0.4 4.319 -2.669 0.653
H 6.0 -1.4 0.6 4.483 -1.376 1.842
H 6.7 3.6 5.9 2.356 -2.681 -0.915
H -1.7 -0.1 -0.9 -0.012 -2.071 -1.246
H -0.3 -0.2 0.1 -2.836 -2.787 0.779
H 0.2 0.0 0.0 -2.063 1.625 0.862
H 0.0 0.0 -0.1 0.023 2.667 -0.065
H -0.1 0.0 -0.1 -0.032 1.530 -1.425
H -0.1 0.1 -0.1 -1.604 3.157 -2.469
H 0.1 0.1 0.0 -2.146 3.685 -0.866
H 0.0 0.2 0.3 -2.554 0.878 -2.045
H 0.2 0.0 0.0 -3.707 1.705 -0.974
H -0.8 -0.6 -0.9 0.298 0.822 1.881
H -2.0 3.8 2.8 2.674 0.237 2.190

# CC#C[C@@H](CNC(C)=O)N=O

Energy above the relaxed shape: 122.6 kcal/mol

21
forces, positions
C -14.3 165.6 -236.7 -3.968 -2.054 0.669
C -364.3 -123.5 38.1 -2.605 -1.452 0.432
C 349.6 105.7 -17.9 -1.540 -1.190 0.381
C 17.2 -77.7 -67.7 -0.158 -0.667 0.370
C -111.3 3.9 115.9 -0.001 0.806 0.161
N 119.9 65.1 54.5 1.262 1.173 -0.070
C 267.6 184.1 449.7 1.847 1.201 -1.350
C 14.6 19.4 12.8 3.280 1.666 -1.342
O -294.1 -194.9 -474.1 1.303 0.841 -2.153
N 25.9 93.6 67.8 0.571 -1.369 1.462
O -25.4 -72.8 -55.0 1.021 -0.489 2.297
H 21.1 9.4 37.2 -4.335 -2.619 -0.266
H -22.1 -98.1 171.1 -4.127 -2.495 1.468
H 42.3 -48.1 11.3 -4.759 -1.122 0.601
H -33.9 27.4 43.1 0.429 -1.205 -0.569
H -3.0 8.7 -30.2 -0.778 1.090 -0.505
H 36.8 -33.4 -61.0 -0.486 1.363 1.213
H -26.9 -15.1 -48.0 1.827 1.467 0.789
H 9.1 0.0 19.6 3.857 0.749 -1.442
H -0.6 -30.9 -23.6 3.526 2.367 -0.481
H -8.3 11.9 -7.0 3.538 2.151 -2.269